Conformers (computed, isolated molecules, atoms numbered as in the SMILES, hydrogens last, machine-learned potential, ±0.004 eV)

O=C(O)CC/C=C/B(O)O

{"conformer": "1", "shape": "O1-C2-O3-H11 0°; O1-C2-C4-C5 -7°; C2-C4-C5-C6 -67°; C4-C5-C6-C7 -115°; C6-C7-B8-O9 -173°", "relative_energy_ev": 0.000}
{"conformer": "2", "shape": "O1-C2-O3-H11 0°; O1-C2-C4-C5 -15°; C2-C4-C5-C6 -69°; C4-C5-C6-C7 -117°; C6-C7-B8-O9 -180°", "relative_energy_ev": 0.016}
{"conformer": "3", "shape": "O1-C2-O3-H11 -1°; O1-C2-C4-C5 116°; C2-C4-C5-C6 -58°; C4-C5-C6-C7 120°; C6-C7-B8-O9 -165°", "relative_energy_ev": 0.045}

19
O=C(O)CC/C=C/B(O)O conformer 1, 0.000 eV
O -0.75 0.63 2.59
C -0.48 1.62 1.95
O 0.13 2.69 2.51
C -0.78 1.85 0.50
C -1.33 0.61 -0.20
C -0.32 -0.49 -0.29
C 0.19 -0.97 -1.44
B 1.26 -2.10 -1.51
O 1.80 -2.39 -2.73
O 1.70 -2.82 -0.43
H 0.27 2.47 3.44
H 0.13 2.20 0.02
H -1.50 2.67 0.45
H -2.20 0.25 0.35
H -1.66 0.88 -1.20
H 0.01 -0.89 0.66
H -0.16 -0.54 -2.37
H 2.44 -3.10 -2.67
H 1.26 -2.58 0.38

19
O=C(O)CC/C=C/B(O)O conformer 2, 0.016 eV
O -2.47 0.01 -1.57
C -2.08 -1.08 -1.23
O -2.15 -2.16 -2.04
C -1.51 -1.43 0.11
C -1.12 -0.20 0.93
C 0.06 0.52 0.34
C 1.24 0.67 0.94
B 2.43 1.41 0.26
O 3.65 1.58 0.87
O 2.27 1.93 -0.99
H -2.55 -1.85 -2.86
H -0.66 -2.10 -0.04
H -2.27 -2.01 0.63
H -1.97 0.47 0.97
H -0.88 -0.51 1.95
H -0.08 0.93 -0.66
H 1.35 0.26 1.94
H 3.69 1.19 1.74
H 3.07 2.35 -1.30

19
O=C(O)CC/C=C/B(O)O conformer 3, 0.045 eV
O 0.50 2.54 1.07
C 1.12 1.98 0.21
O 1.03 2.33 -1.09
C 2.06 0.83 0.41
C 1.56 -0.43 -0.30
C 0.19 -0.82 0.18
C -0.90 -0.92 -0.58
B -2.31 -1.30 -0.04
O -3.26 -1.67 -0.94
O -2.65 -1.29 1.28
H 0.38 3.05 -1.14
H 2.15 0.67 1.48
H 3.04 1.11 0.01
H 1.53 -0.27 -1.38
H 2.27 -1.24 -0.10
H 0.12 -1.00 1.26
H -0.78 -0.74 -1.65
H -4.09 -1.88 -0.51
H -1.96 -0.95 1.85

O=C(O)CC/C=C\B(O)O

{"conformer": "1", "shape": "O1-C2-O3-H11 0°; O1-C2-C4-C5 9°; C2-C4-C5-C6 65°; C4-C5-C6-C7 89°; C6-C7-B8-O9 171°", "relative_energy_ev": 0.000}
{"conformer": "2", "shape": "O1-C2-O3-H11 0°; O1-C2-C4-C5 -118°; C2-C4-C5-C6 -176°; C4-C5-C6-C7 -98°; C6-C7-B8-O9 11°", "relative_energy_ev": 0.062}
{"conformer": "3", "shape": "O1-C2-O3-H11 1°; O1-C2-C4-C5 16°; C2-C4-C5-C6 67°; C4-C5-C6-C7 107°; C6-C7-B8-O9 148°", "relative_energy_ev": 0.086}

19
O=C(O)CC/C=C\B(O)O conformer 1, 0.000 eV
O -1.44 -1.87 -1.92
C -0.25 -1.66 -1.88
O 0.66 -2.59 -2.23
C 0.40 -0.36 -1.48
C -0.58 0.64 -0.90
C -1.18 0.16 0.39
C -0.67 0.37 1.62
B 0.62 1.15 1.99
O 0.93 1.45 3.29
O 1.51 1.55 1.04
H 0.16 -3.37 -2.49
H 0.89 0.04 -2.37
H 1.20 -0.58 -0.77
H -0.05 1.58 -0.74
H -1.38 0.81 -1.62
H -2.08 -0.43 0.29
H -1.24 -0.07 2.44
H 0.27 1.16 3.92
H 2.25 2.01 1.44

19
O=C(O)CC/C=C\B(O)O conformer 2, 0.062 eV
O 1.78 -2.88 0.78
C 2.06 -1.76 0.47
O 3.18 -1.47 -0.24
C 1.27 -0.52 0.78
C 0.78 0.19 -0.49
C 0.08 1.46 -0.14
C -1.24 1.65 -0.04
B -2.37 0.59 -0.24
O -2.07 -0.74 -0.34
O -3.69 0.95 -0.31
H 3.62 -2.31 -0.41
H 0.42 -0.82 1.39
H 1.91 0.15 1.36
H 1.64 0.41 -1.13
H 0.12 -0.48 -1.03
H 0.74 2.30 0.06
H -1.55 2.66 0.23
H -2.87 -1.26 -0.45
H -3.83 1.89 -0.24

19
O=C(O)CC/C=C\B(O)O conformer 3, 0.086 eV
O 2.88 -0.94 0.79
C 2.17 -0.23 1.45
O 2.25 -0.18 2.79
C 1.13 0.71 0.92
C 0.76 0.43 -0.54
C 0.06 -0.89 -0.70
C -1.24 -1.07 -0.97
B -2.34 0.02 -1.17
O -3.35 -0.25 -2.04
O -2.38 1.22 -0.51
H 2.96 -0.78 3.05
H 1.54 1.72 1.03
H 0.26 0.66 1.57
H 0.15 1.24 -0.92
H 1.68 0.41 -1.12
H 0.70 -1.76 -0.60
H -1.57 -2.10 -1.10
H -3.99 0.47 -2.07
H -1.69 1.32 0.14

O=C(O)CC/C=C/C(F)F

{"conformer": "1", "shape": "O1-C2-O3-H11 0°; O1-C2-C4-C5 4°; C2-C4-C5-C6 67°; C4-C5-C6-C7 115°; C6-C7-C8-F9 119°", "relative_energy_ev": 0.000}
{"conformer": "2", "shape": "O1-C2-O3-H11 0°; O1-C2-C4-C5 1°; C2-C4-C5-C6 -180°; C4-C5-C6-C7 0°; C6-C7-C8-F9 122°", "relative_energy_ev": 0.020}
{"conformer": "3", "shape": "O1-C2-O3-H11 -1°; O1-C2-C4-C5 -27°; C2-C4-C5-C6 -71°; C4-C5-C6-C7 109°; C6-C7-C8-F9 -121°", "relative_energy_ev": 0.026}
{"conformer": "4", "shape": "O1-C2-O3-H11 0°; O1-C2-C4-C5 -34°; C2-C4-C5-C6 -70°; C4-C5-C6-C7 -4°; C6-C7-C8-F9 -124°", "relative_energy_ev": 0.031}
{"conformer": "5", "shape": "O1-C2-O3-H11 0°; O1-C2-C4-C5 1°; C2-C4-C5-C6 -178°; C4-C5-C6-C7 -118°; C6-C7-C8-F9 -125°", "relative_energy_ev": 0.049}

18
O=C(O)CC/C=C/C(F)F conformer 1, 0.000 eV
O -0.41 2.38 1.03
C 0.74 2.14 0.79
O 1.62 3.10 0.44
C 1.39 0.79 0.84
C 0.41 -0.33 1.15
C -0.58 -0.55 0.05
C -0.65 -1.66 -0.68
C -1.63 -1.81 -1.78
F -0.99 -2.01 -2.97
F -2.40 -2.92 -1.58
H 1.14 3.94 0.44
H 1.89 0.62 -0.12
H 2.18 0.84 1.59
H -0.13 -0.08 2.07
H 0.96 -1.25 1.32
H -1.27 0.27 -0.16
H 0.01 -2.50 -0.52
H -2.29 -0.96 -1.89

18
O=C(O)CC/C=C/C(F)F conformer 2, 0.020 eV
O -0.81 3.36 -0.05
C -1.39 2.37 0.30
O -2.64 2.40 0.81
C -0.86 0.96 0.24
C 0.55 0.92 -0.32
C 1.14 -0.45 -0.40
C 0.55 -1.60 -0.05
C 1.24 -2.90 -0.19
F 1.32 -3.53 1.02
F 0.54 -3.73 -1.01
H -2.91 3.32 0.81
H -0.91 0.55 1.25
H -1.55 0.37 -0.37
H 1.20 1.54 0.29
H 0.57 1.37 -1.31
H 2.15 -0.50 -0.79
H -0.46 -1.64 0.35
H 2.25 -2.81 -0.58

18
O=C(O)CC/C=C/C(F)F conformer 3, 0.026 eV
O -1.32 -1.90 0.16
C -0.18 -2.09 -0.14
O 0.19 -2.88 -1.17
C 1.02 -1.53 0.58
C 0.68 -0.22 1.29
C 0.48 0.89 0.31
C -0.70 1.45 0.03
C -0.82 2.53 -0.98
F -1.34 3.65 -0.41
F -1.70 2.16 -1.96
H -0.63 -3.22 -1.55
H 1.33 -2.28 1.31
H 1.84 -1.41 -0.12
H -0.22 -0.35 1.88
H 1.50 0.04 1.96
H 1.36 1.24 -0.23
H -1.61 1.13 0.51
H 0.12 2.79 -1.45

18
O=C(O)CC/C=C/C(F)F conformer 4, 0.031 eV
O 2.30 -0.91 0.76
C 1.89 0.22 0.75
O 2.52 1.21 0.09
C 0.66 0.71 1.47
C -0.43 -0.35 1.51
C -1.06 -0.64 0.18
C -0.81 -0.01 -0.96
C -1.52 -0.39 -2.22
F -0.62 -0.70 -3.19
F -2.24 0.67 -2.69
H 3.31 0.82 -0.31
H 0.98 0.95 2.48
H 0.32 1.63 1.01
H -0.01 -1.28 1.90
H -1.21 -0.04 2.21
H -1.80 -1.44 0.18
H -0.10 0.79 -1.06
H -2.20 -1.23 -2.10